Calculated positions (bohr) and forces (hartree/bohr, ±0.00018), a distorted molecule. Atoms in the order of the SMILES, hydrogens last

C=C(CO)CO/C=C\OC(C)=O

Energy above the relaxed shape: 0.1962 hartree

C1: at (-3.317, -3.375, 3.872); force (0.0919, -0.0100, 0.0260)
C2: at (-1.700, -3.525, 1.901); force (-0.1122, 0.0274, -0.0352)
C3: at (0.900, -3.583, 2.000); force (0.1076, -0.0692, 0.0175)
O4: at (2.114, -1.399, 1.238); force (0.0427, -0.0356, 0.2110)
C5: at (-2.793, -3.300, -0.924); force (0.0298, -0.0360, 0.0405)
O6: at (-1.695, -1.130, -2.261); force (0.0285, -0.1383, -0.0041)
C7: at (-2.777, 0.943, -1.761); force (-0.2744, -0.2801, 0.0051)
C8: at (-1.779, 2.825, -1.828); force (0.2144, 0.4250, -0.0085)
O9: at (1.066, 2.725, -2.112); force (-0.0470, 0.0388, 0.0178)
C10: at (2.343, 4.940, -1.366); force (-0.0552, 0.0196, -0.0125)
C11: at (4.955, 4.216, -1.301); force (0.0736, 0.0535, -0.0861)
O12: at (1.414, 7.052, -0.949); force (0.0186, -0.0629, -0.0103)
H13: at (-5.225, -3.028, 3.648); force (-0.0357, 0.0020, 0.0028)
H14: at (-2.212, -3.509, 5.799); force (-0.0375, 0.0036, -0.0341)
H15: at (1.666, -5.170, 0.793); force (-0.0119, 0.0089, 0.0023)
H16: at (1.661, -4.396, 3.943); force (-0.0139, 0.0338, -0.0303)
H17: at (1.942, -0.905, -0.249); force (-0.0334, 0.0503, -0.1890)
H18: at (-2.272, -5.260, -1.723); force (-0.0012, 0.0409, -0.0057)
H19: at (-4.836, -3.356, -0.655); force (-0.0028, 0.0159, -0.0140)
H20: at (-4.956, 0.700, -1.806); force (0.0329, 0.0170, 0.0100)
H21: at (-2.579, 4.948, -1.778); force (0.0220, -0.0599, 0.0009)
H22: at (5.879, 3.325, -3.054); force (-0.0351, 0.0043, 0.0141)
H23: at (5.481, 2.997, 0.026); force (0.0123, -0.0482, 0.0653)
H24: at (6.252, 5.859, -1.322); force (-0.0139, -0.0009, 0.0166)

Bond to hydrogen, length, relaxed length, force on H away from its neighbour:
C1–H13 1.952 2.044 0.0349
C1–H14 2.225 2.043 -0.0484
C3–H15 2.136 2.072 -0.0122
C3–H16 2.239 2.057 -0.0433
O4–H17 1.576 1.818 0.1977
C5–H18 2.180 2.059 -0.0350
C5–H19 2.061 2.064 0.0005
C7–H20 2.193 2.047 -0.0348
C8–H21 2.269 2.033 -0.0638
C11–H22 2.173 2.056 -0.0281
C11–H23 1.877 2.058 0.0809
C11–H24 2.093 2.048 -0.0095